## Enthalpies of homolysis, calculated (gas phase, 298.15 K, ±2 kJ/mol)

### O=[N+]([O-])CNc1cccc(O)c1

bond,radicals formed,enthalpy of homolysis (kJ/mol)
C-N,[CH2][N+](=O)[O-] + [NH]c1cccc(O)c1,317.6
C-N,[NH]C[N+](=O)[O-] + Oc1c[c]ccc1,426.7
C-O,O=[N+]([O-])CNc1c[c]ccc1 + [OH],468.2
C-H,O=[N+]([O-])[CH]Nc1cccc(O)c1 + [H],347.2
N-H,O=[N+]([O-])C[N]c1cccc(O)c1 + [H],388.6
C-H,O=[N+]([O-])CNc1[c]ccc(O)c1 + [H],475.1
C-H,O=[N+]([O-])CNc1c[c]cc(O)c1 + [H],472.6
C-H,O=[N+]([O-])CNc1cc[c]c(O)c1 + [H],478.7
O-H,[O]c1cccc(NC[N+](=O)[O-])c1 + [H],367.8
C-H,O=[N+]([O-])CNc1[c]c(O)ccc1 + [H],475.7
C-N,O=[N+][O-] + [CH2]Nc1cccc(O)c1,228.9

### O=[N+]([O-])CNc1cccc([N+](=O)[O-])c1

bond,radicals formed,enthalpy of homolysis (kJ/mol)
C-N,[CH2][N+](=O)[O-] + [NH]c1cccc([N+](=O)[O-])c1,321.9
C-N,[NH]C[N+](=O)[O-] + O=[N+]([O-])c1c[c]ccc1,426.5
C-H,O=[N+]([O-])[CH]Nc1cccc([N+](=O)[O-])c1 + [H],353.0
N-H,O=[N+]([O-])C[N]c1cccc([N+](=O)[O-])c1 + [H],396.0
C-H,O=[N+]([O-])CNc1[c]ccc([N+](=O)[O-])c1 + [H],473.1
C-H,O=[N+]([O-])CNc1c[c]cc([N+](=O)[O-])c1 + [H],475.6
C-H,O=[N+]([O-])CNc1cc[c]c([N+](=O)[O-])c1 + [H],488.1
C-H,O=[N+]([O-])CNc1[c]c([N+](=O)[O-])ccc1 + [H],482.9
C-N,O=[N+][O-] + [CH2]Nc1cccc([N+](=O)[O-])c1,225.3
C-N,O=[N+]([O-])CNc1c[c]ccc1 + O=[N+][O-],306.0

### O=[N+]([O-])c1cccc(NCBr)c1

bond,radicals formed,enthalpy of homolysis (kJ/mol)
C-N,O=[N+]([O-])c1c[c]ccc1 + [NH]CBr,436.2
C-N,[NH]c1cccc([N+](=O)[O-])c1 + [CH2]Br,325.4
C-Br,[CH2]Nc1cccc([N+](=O)[O-])c1 + [Br],271.0
C-H,O=[N+]([O-])c1[c]ccc(NCBr)c1 + [H],487.6
C-H,O=[N+]([O-])c1c[c]cc(NCBr)c1 + [H],474.9
C-H,O=[N+]([O-])c1cc[c]c(NCBr)c1 + [H],474.7
N-H,O=[N+]([O-])c1cccc([N]CBr)c1 + [H],390.9
C-H,O=[N+]([O-])c1cccc(N[CH]Br)c1 + [H],403.4
C-H,O=[N+]([O-])c1[c]c(NCBr)ccc1 + [H],484.4
C-N,O=[N+][O-] + BrCNc1c[c]ccc1,307.4

### O=[N+]([O-])c1cccc(NCCO)c1

bond,radicals formed,enthalpy of homolysis (kJ/mol)
C-N,O=[N+]([O-])c1c[c]ccc1 + [NH]CCO,425.8
C-N,[NH]c1cccc([N+](=O)[O-])c1 + [CH2]CO,322.9
C-C,[CH2]Nc1cccc([N+](=O)[O-])c1 + [CH2]O,333.5
C-O,[CH2]CNc1cccc([N+](=O)[O-])c1 + [OH],400.6
C-H,O=[N+]([O-])c1[c]ccc(NCCO)c1 + [H],487.2
C-H,O=[N+]([O-])c1c[c]cc(NCCO)c1 + [H],473.3
C-H,O=[N+]([O-])c1cc[c]c(NCCO)c1 + [H],474.9
N-H,O=[N+]([O-])c1cccc([N]CCO)c1 + [H],374.9
C-H,O=[N+]([O-])c1cccc(N[CH]CO)c1 + [H],379.9
C-H,O=[N+]([O-])c1cccc(NC[CH]O)c1 + [H],397.0
O-H,[O]CCNc1cccc([N+](=O)[O-])c1 + [H],443.2
C-H,O=[N+]([O-])c1[c]c(NCCO)ccc1 + [H],482.3
C-N,O=[N+][O-] + OCCNc1c[c]ccc1,311.9

### O=[N+]([O-])c1cccc(NCF)c1

bond,radicals formed,enthalpy of homolysis (kJ/mol)
C-N,O=[N+]([O-])c1c[c]ccc1 + [NH]CF,430.4
C-N,[NH]c1cccc([N+](=O)[O-])c1 + [CH2]F,344.3
C-F,[CH2]Nc1cccc([N+](=O)[O-])c1 + [F],456.0
C-H,O=[N+]([O-])c1[c]ccc(NCF)c1 + [H],487.4
C-H,O=[N+]([O-])c1c[c]cc(NCF)c1 + [H],474.4
C-H,O=[N+]([O-])c1cc[c]c(NCF)c1 + [H],474.8
N-H,O=[N+]([O-])c1cccc([N]CF)c1 + [H],392.6
C-H,O=[N+]([O-])c1cccc(N[CH]F)c1 + [H],413.4
C-H,O=[N+]([O-])c1[c]c(NCF)ccc1 + [H],484.6
C-N,O=[N+][O-] + FCNc1c[c]ccc1,307.9

### O=[N+]([O-])c1cccc(NCS)c1

bond,radicals formed,enthalpy of homolysis (kJ/mol)
C-N,O=[N+]([O-])c1c[c]ccc1 + [NH]CS,427.0
C-N,[NH]c1cccc([N+](=O)[O-])c1 + [CH2]S,293.1
C-S,[CH2]Nc1cccc([N+](=O)[O-])c1 + [SH],280.4
C-H,O=[N+]([O-])c1[c]ccc(NCS)c1 + [H],487.7
C-H,O=[N+]([O-])c1c[c]cc(NCS)c1 + [H],474.3
C-H,O=[N+]([O-])c1cc[c]c(NCS)c1 + [H],472.5
N-H,O=[N+]([O-])c1cccc([N]CS)c1 + [H],382.0
C-H,O=[N+]([O-])c1cccc(N[CH]S)c1 + [H],375.2
S-H,O=[N+]([O-])c1cccc(NC[S])c1 + [H],367.8
C-H,O=[N+]([O-])c1[c]c(NCS)ccc1 + [H],480.4
C-N,O=[N+][O-] + SCNc1c[c]ccc1,308.7